**Geometry and vibrations of CCOc1ccc(Br)c(C(C)=O)c1, C10H11BrO2 (computed, gas phase, Å, at the energy minimum)**

24
CCOc1ccc(Br)c(C(C)=O)c1 C10H11BrO2
H 1.6061 2.1967 0.5306
C -0.1160 0.0969 0.2459
C -2.1617 -0.5010 1.4485
Br -1.6505 -3.7591 0.8088
H 3.6752 2.6840 -0.7761
O -2.0402 0.4570 2.1837
H -3.6174 -1.9472 2.0352
C -0.6609 -2.2428 0.2510
H -4.2647 -0.4091 1.4552
C 1.0035 -0.1528 -0.5334
C 1.2930 -1.4638 -0.9218
C -0.9732 -0.9433 0.6367
H 2.5436 4.0391 -0.8668
H 2.1671 -1.6504 -1.5286
C -3.5039 -1.1662 1.2852
H 2.7030 2.9262 -2.2314
O 1.8673 0.7976 -0.9634
H 0.6286 2.4476 -0.9251
C 1.6116 2.1396 -0.5606
C 0.4731 -2.4993 -0.5197
C 2.7024 2.9992 -1.1462
H 0.7069 -3.5167 -0.7960
H -0.3685 1.0900 0.5822
H -3.6244 -1.6223 0.3060

Frequencies (harmonic, cm-1): 42, 45, 99, 115, 121, 149, 171, 198, 239, 254, 264, 314, 327, 412, 419, 465, 500, 560, 584, 645, 665, 708, 721, 836, 838, 878, 891, 953, 973, 1014, 1037, 1044, 1091, 1121, 1144, 1151, 1189, 1251, 1266, 1298, 1314, 1349, 1395, 1405, 1428, 1436, 1474, 1485, 1494, 1508, 1511, 1532, 1617, 1640, 1738, 3021, 3055, 3057, 3066, 3136, 3138, 3142, 3159, 3201, 3216, 3229
Zero-point energy: 495 kJ/mol
Entropy at 298.15 K (vibrations below 60 cm^-1 counted as 60): 484.9 J/(mol K)
Rotational constants (GHz): 1.118, 0.308, 0.246